Calculated isomers (gas phase, 298.15 K)

C13H11NO4 (±0.3 kcal/mol)

isomer	relative enthalpy (kcal/mol)
COC(=O)COC(=O)/C=C/c1ccc(C#N)cc1	0.0
COC(=O)COC(=O)/C=C\c1ccc(C#N)cc1	3.3

C11H14 (±0.2 kcal/mol)

isomer	relative enthalpy (kcal/mol)
C#C[C@@H]1[C@H](C#C)C[C@@H]1C(C)C	1.7
C#C[C@@H]1[C@@H](C#C)C[C@H]1C(C)C	0.0
C#C[C@@H]1[C@@H](C(C)C)C[C@@H]1C#C	1.6
C#C[C@H]1[C@@H](C(C)C)C[C@@H]1C#C	1.5

C9H10O (±0.2 kcal/mol)

isomer	relative enthalpy (kcal/mol)
C=C[C@@H]1C[C@H]1c1ccco1	0.4
C=C[C@@H]1C[C@@H]1c1ccco1	0.0

C7H8O3 (±0.2 kcal/mol)

isomer	relative enthalpy (kcal/mol)
C#CC/C=C/C(=O)OCO	0.0
C#CC/C=C\C(=O)OCO	2.1

C8H7NO (±0.5 kcal/mol)

isomer	relative enthalpy (kcal/mol)
N#C[C@@H]1C[C@H]1c1ccco1	34.4
C#Cc1cc(C2CC2)no1	88.0
N#CC[C@@H]1C=CC=CC1=O	18.4
Nc1ccc2ccoc2c1	0.0
C=Cc1cncc(C=O)c1	16.1
N#C[C@H]1C=C[C@@H](C=O)C=C1	31.6

C7H11NO (±0.19 kcal/mol)

isomer	relative enthalpy (kcal/mol)
C=C(C)C/C(C=O)=N\C	0.0
C=C(C)C/C(C=O)=N/C	5.2

C6H5ClO2 (±0.19 kcal/mol)

isomer	relative enthalpy (kcal/mol)
C#C[C@@H]1C[C@H](Cl)OC1=O	1.7
C#C[C@@H]1C[C@@H](Cl)OC1=O	0.0

C14H26N2O5 (±0.9 kcal/mol)

isomer	relative enthalpy (kcal/mol)
CO[C@]1(O[C@@H](C)C(N)=O)CC[C@](C)([C@@H](O)NC(C)=O)CC1	0.0
CC[C@@]1(N(C)[C@@H](C)CNC(C)=O)CO[C@@]1(C=O)OCOC	72.7